## Calculated reaction energies (gas phase, 298.15 K, machine-learned potential, ±0.7 kcal/mol)

reaction,type,reaction enthalpy (kcal/mol)
COC(CCF)CC(C)C + C (methane) → CCC(C)C + COCCCF,exchange of groups with methane,5.1
COC(CCF)CC(C)C + ClCl (chlorine) → COC(CC(C)C)C(Cl)CF + Cl (hydrogen chloride),chlorination of a saturated carbon,-27.5